Bonds broken and formed, computed (isolated molecules, 298.15 K, bond dissociation enthalpies in kcal/mol, ±0.5 kcal/mol)

C=CCN=CC=O + ClCl -> C=CC(Cl)N=CC=O + Cl; broken C-H in C=CCN=CC=O 72.8, Cl-Cl in ClCl 57.8; formed C-Cl in C=CC(Cl)N=CC=O 56.2, H-Cl in Cl 103.0; ΔH 130.6 - 159.2 = -28.6 kcal/mol